Geometry, computed (gas phase, Å, at the energy minimum)

36
C12H17N7
C 2.4312 -2.0907 0.7250
H -0.0561 -4.3229 0.4053
C -0.8608 1.1846 -0.9821
H -2.5767 3.2708 -3.7379
N -2.3953 2.0402 0.6649
H 1.9425 1.3011 1.6933
C -1.0430 1.8861 -3.1655
C 0.9217 -0.3232 -0.2455
C 2.0410 0.4821 2.4053
H -0.6279 1.8023 -4.1612
H 3.0635 0.0942 2.3346
N 1.0070 -0.5126 2.1668
C -2.1216 2.7021 -2.9409
N -0.4088 1.1398 -2.2256
H -4.2664 4.1660 -1.8087
C -1.9858 2.0157 -0.6251
N 0.0915 -2.3126 0.9973
N -0.2812 0.4419 -0.0274
H -0.8137 -1.9473 0.7314
H 2.9334 -1.7643 -0.1868
C 1.9895 -3.5565 0.6105
H 0.4709 -3.2431 -0.8963
C -2.6070 2.7694 -1.6175
H 1.9010 0.8971 3.4005
C 1.1230 -1.2809 0.9334
H 2.5957 -4.1279 -0.0889
H -0.5636 0.5890 0.9329
H 2.0363 -4.0433 1.5834
H 1.7893 0.3337 -0.3648
H 3.1234 -1.9323 1.5496
C 0.5347 -3.4363 0.1834
N -3.3998 2.7738 1.0227
H 0.9405 -1.1714 2.9304
H 0.8310 -0.8943 -1.1691
C -3.6906 3.5350 -1.1423
N -4.0689 3.5345 0.1149
SMILES: CN[C@@]1(CNc2nccc3cnnnc23)CCCN1